A relaxed molecule: calculated positions (Å); atoms in no particular order

Positions:
O1 -1.778 -0.440 -1.173
H2 -0.806 -1.676 2.205
C3 2.618 1.117 -0.247
Cl4 -2.123 0.249 2.439
H5 0.530 -0.120 0.931
N6 -0.335 -0.492 0.578
C7 -1.284 -1.028 1.480
H8 -2.052 -1.547 0.922
H9 -0.110 1.447 -1.919
C10 -0.697 -0.168 -0.697
H11 0.555 -0.098 -2.396
H12 3.518 1.350 0.265
C13 0.360 0.541 -1.537
C14 1.605 0.865 -0.850

SMILES: C#CCC(=O)NCCl